# Calculated enthalpies of isomers (isolated molecules, 298.15 K)

## C9H18O2Si (±0.9 kJ/mol)

| isomer | enthalpy above the lowest of these (kJ/mol) |
| --- | --- |
| CC/C=C\C(=O)OC[Si](C)(C)C | 8.2 |
| CC/C=C/C(=O)OC[Si](C)(C)C | 0.0 |

## C8H14O4 (±2 kJ/mol)

| isomer | enthalpy above the lowest of these (kJ/mol) |
| --- | --- |
| COC1(OC)C[C@@H]2OC[C@@H]2CO1 | 232.0 |
| O=C(O)[C@@H]1C[C@@H](CCO)[C@@H](O)C1 | 0.0 |
| CO[C@@]1(CCO)CO[C@@H](C=O)C1 | 181.3 |
| COC(=O)COC1CCOCC1 | 117.6 |
| CCO[C@@H]1CO[C@H](C(=O)OC)C1 | 120.5 |

## C5H7NS (±0.7 kJ/mol)

| isomer | enthalpy above the lowest of these (kJ/mol) |
| --- | --- |
| C#CC[C@@H]1N[C@H]1S | 0.0 |
| C#CC[C@@H]1N[C@@H]1S | 5.7 |

## C10H12O3 (±1 kJ/mol)

| isomer | enthalpy above the lowest of these (kJ/mol) |
| --- | --- |
| C=CO[C@@H](/C=C\CO)c1ccco1 | 0.0 |
| C=CO[C@@H](/C=C/CO)c1ccco1 | 0.2 |